One bond to hydrogen stretched or pressed: calculated positions (Å) and forces (eV/Å, ±0.009); atoms in the order of the SMILES, hydrogens last

molecule	bond	relaxed length (Å)	length (Å)	force on H, away from its neighbour (eV/Å)	energy above the relaxed shape (eV)
COC(=O)[C@H]1CC[C@@H]([SiH3])C1=O	C5–H15	1.091	1.309	-3.884	0.520
Cc1ccc([C@H](O)/C=C/C(=O)[C@H]2CO2)cc1	C8–H24	1.085	1.302	-4.154	0.550
C=CCCC(=O)/C=C(\O)SC	C3–H15	1.091	0.960	6.289	0.360
C#CC(=O)/C(=C/C=C)CCO	C10–H20	1.094	1.203	-2.491	0.151
COCCOC(=O)/C=C\C(C)C	C9–H21	1.088	1.197	-2.680	0.162
C/N=C(/Cc1ccc(C)cc1)S(C)(=O)=O	C4–H19	1.088	1.000	3.780	0.152

## COC(=O)[C@H]1CC[C@@H]([SiH3])C1=O

atom	x (Å)	y (Å)	z (Å)	Fx (eV/Å)	Fy (eV/Å)	Fz (eV/Å)
C1	3.862	-0.401	-0.262	-0.005	-0.031	0.022
O2	2.726	0.427	0.022	0.015	-0.024	-0.003
C3	1.576	-0.029	-0.481	0.184	0.211	0.065
O4	1.482	-1.016	-1.165	-0.074	0.020	0.016
C5	0.407	0.817	-0.057	1.008	2.977	0.986
C6	-0.698	0.947	-1.099	0.044	0.171	0.085
C7	-1.977	1.146	-0.274	-0.013	0.004	-0.016
C8	-1.786	0.217	0.934	0.027	-0.012	-0.008
Si9	-2.441	-1.529	0.622	-0.008	-0.001	0.008
C10	-0.292	0.168	1.154	0.051	0.215	0.023
O11	0.277	-0.303	2.105	0.011	-0.046	0.016
H12	4.017	-0.470	-1.334	0.006	-0.002	-0.020
H13	3.706	-1.398	0.143	0.011	0.020	-0.003
H14	4.703	0.084	0.220	-0.007	0.001	0.002
H15	0.839	1.984	0.350	-1.294	-3.471	-1.167
H16	-0.750	0.017	-1.664	0.022	-0.023	0.020
H17	-0.520	1.760	-1.799	-0.007	-0.007	-0.013
H18	-2.872	0.927	-0.855	0.004	-0.007	-0.002
H19	-2.052	2.183	0.058	0.014	0.003	0.003
H20	-2.269	0.563	1.849	0.011	0.002	-0.003
H21	-3.905	-1.432	0.460	-0.001	-0.001	-0.004
H22	-1.851	-2.064	-0.620	0.003	-0.002	-0.004
H23	-2.112	-2.404	1.759	-0.002	0.004	-0.003

## Cc1ccc([C@H](O)/C=C/C(=O)[C@H]2CO2)cc1

atom	x (Å)	y (Å)	z (Å)	Fx (eV/Å)	Fy (eV/Å)	Fz (eV/Å)
C1	0.962	4.804	0.802	-0.015	-0.001	0.000
C2	0.691	3.338	0.986	-0.018	-0.026	0.030
C3	-0.066	2.871	2.056	0.029	0.035	-0.034
C4	-0.319	1.510	2.213	0.002	-0.038	-0.001
C5	0.175	0.590	1.297	0.024	0.029	-0.026
C6	-0.099	-0.891	1.451	-0.131	0.143	0.082
O7	1.094	-1.657	1.410	-0.032	-0.052	-0.059
C8	-1.009	-1.371	0.368	-3.252	1.628	-0.218
C9	-0.708	-2.331	-0.509	-0.271	0.170	0.006
C10	-1.691	-2.709	-1.550	-0.009	-0.009	-0.005
O11	-2.808	-2.236	-1.626	-0.034	-0.012	-0.039
C12	-1.257	-3.709	-2.576	-0.024	-0.017	-0.034
C13	0.058	-3.569	-3.214	-0.005	-0.017	0.009
O14	-0.173	-4.574	-2.237	0.002	0.012	0.009
C15	0.933	1.051	0.219	-0.013	-0.026	0.018
C16	1.190	2.404	0.071	-0.001	0.036	0.002
H17	0.627	5.376	1.665	-0.004	0.001	0.004
H18	2.026	4.991	0.663	0.019	0.001	-0.002
H19	0.444	5.186	-0.077	-0.002	0.005	-0.006
H20	-0.458	3.575	2.779	0.002	-0.002	0.000
H21	-0.904	1.166	3.057	-0.008	-0.005	0.004
H22	-0.612	-1.042	2.409	-0.006	-0.001	-0.012
H23	1.712	-1.266	2.030	0.007	0.027	0.015
H24	-2.168	-0.784	0.289	3.690	-1.897	0.216
H25	0.236	-2.853	-0.468	0.024	0.009	0.029
H26	-2.069	-4.165	-3.129	0.025	0.011	0.017
H27	0.183	-3.928	-4.227	0.000	0.004	-0.005
H28	0.714	-2.767	-2.899	0.003	0.007	-0.002
H29	1.321	0.340	-0.498	0.002	-0.004	0.000
H30	1.783	2.749	-0.767	-0.004	-0.008	0.003

## C=CCCC(=O)/C=C(\O)SC

atom	x (Å)	y (Å)	z (Å)	Fx (eV/Å)	Fy (eV/Å)	Fz (eV/Å)
C1	-0.533	0.065	4.141	-0.016	-0.009	-0.048
C2	-0.858	0.284	2.867	0.065	0.109	-0.049
C3	-1.798	-0.575	2.081	2.396	4.113	-3.583
C4	-1.101	-1.276	0.917	0.029	0.094	-0.062
C5	-0.594	-0.323	-0.139	0.000	-0.022	-0.018
O6	-1.137	0.794	-0.273	0.000	0.000	0.006
C7	0.481	-0.745	-0.981	0.007	-0.001	-0.002
C8	0.924	0.099	-1.968	-0.023	0.025	-0.001
O9	0.395	1.287	-2.168	0.011	-0.011	-0.009
S10	2.232	-0.364	-3.018	0.010	-0.017	-0.005
C11	2.348	1.087	-4.075	-0.008	0.031	-0.001
H12	0.159	0.710	4.665	-0.008	-0.007	0.000
H13	-0.956	-0.764	4.693	-0.004	-0.009	0.020
H14	-0.422	1.125	2.341	0.016	0.008	0.019
H15	-2.185	-1.238	2.658	-2.525	-4.349	3.777
H16	-2.607	0.037	1.682	0.040	0.079	-0.068
H17	-0.272	-1.889	1.273	0.003	-0.007	0.007
H18	-1.801	-1.952	0.415	-0.002	-0.004	0.006
H19	0.943	-1.709	-0.847	0.002	0.002	0.007
H20	-0.333	1.357	-1.462	0.000	-0.005	0.008
H21	1.421	1.241	-4.618	0.004	-0.002	0.010
H22	2.590	1.969	-3.490	-0.006	-0.015	-0.007
H23	3.153	0.873	-4.773	0.010	-0.005	-0.003

## C#CC(=O)/C(=C/C=C)CCO

atom	x (Å)	y (Å)	z (Å)	Fx (eV/Å)	Fy (eV/Å)	Fz (eV/Å)
C1	0.869	-3.278	-1.691	-0.004	0.015	0.001
C2	0.387	-2.174	-1.646	0.008	-0.023	0.004
C3	-0.221	-0.850	-1.633	0.010	0.011	0.025
O4	-0.979	-0.529	-2.535	-0.012	0.011	-0.007
C5	0.109	0.066	-0.522	-0.021	-0.037	-0.003
C6	0.845	-0.390	0.514	-0.009	0.004	-0.018
C7	1.209	0.373	1.689	0.019	-0.019	0.013
C8	1.925	-0.159	2.689	0.004	-0.042	-0.018
C9	-0.459	1.452	-0.627	-0.053	0.094	-0.043
C10	-1.854	1.570	-0.019	-0.838	1.965	-0.395
O11	-2.763	0.619	-0.534	0.098	0.140	0.066
H12	1.287	-4.253	-1.740	0.001	-0.006	-0.003
H13	1.192	-1.417	0.483	0.002	0.006	0.003
H14	0.886	1.403	1.757	-0.013	0.021	0.001
H15	2.257	-1.189	2.650	-0.009	0.031	0.000
H16	2.190	0.418	3.562	0.006	0.012	0.018
H17	0.199	2.170	-0.138	-0.011	0.006	0.006
H18	-0.510	1.727	-1.681	0.008	0.000	-0.003
H19	-1.805	1.396	1.056	-0.060	0.099	-0.027
H20	-2.260	2.689	-0.195	0.873	-2.301	0.389
H21	-2.542	0.459	-1.456	0.000	0.014	-0.010

## COCCOC(=O)/C=C\C(C)C

atom	x (Å)	y (Å)	z (Å)	Fx (eV/Å)	Fy (eV/Å)	Fz (eV/Å)
C1	-3.189	-1.950	-3.794	0.005	-0.032	0.003
O2	-2.689	-1.118	-2.776	-0.014	0.007	0.010
C3	-1.674	-0.271	-3.253	0.024	-0.001	0.034
C4	-1.149	0.554	-2.113	-0.015	0.004	-0.024
O5	-0.414	-0.316	-1.247	0.008	0.010	0.011
C6	0.122	0.286	-0.168	0.011	0.026	0.022
O7	0.007	1.470	0.045	-0.005	-0.005	-0.008
C8	0.841	-0.711	0.652	0.049	-0.146	0.036
C9	1.436	-0.466	1.826	1.093	-1.895	1.041
C10	1.532	0.819	2.585	0.074	-0.100	0.111
C11	1.038	0.603	4.015	-0.004	0.033	0.006
C12	2.987	1.291	2.589	0.003	0.032	0.007
H13	-3.617	-1.363	-4.612	-0.003	0.004	-0.005
H14	-3.965	-2.569	-3.354	0.004	0.007	-0.008
H15	-2.402	-2.594	-4.200	-0.007	0.010	0.002
H16	-0.860	-0.857	-3.695	0.006	-0.003	-0.008
H17	-2.067	0.402	-4.025	-0.007	0.015	-0.013
H18	-0.491	1.343	-2.478	0.000	-0.010	0.001
H19	-1.966	1.013	-1.560	0.006	-0.006	0.005
H20	0.860	-1.709	0.238	-0.006	0.023	0.002
H21	1.977	-1.396	2.350	-1.206	2.090	-1.167
H22	0.918	1.571	2.097	-0.002	-0.030	-0.027
H23	-0.002	0.279	4.031	0.009	-0.001	-0.004
H24	1.116	1.528	4.586	-0.005	-0.005	-0.008
H25	1.639	-0.155	4.520	-0.001	-0.007	-0.009
H26	3.635	0.542	3.048	-0.009	0.001	-0.006
H27	3.083	2.215	3.161	-0.006	-0.019	-0.010
H28	3.342	1.476	1.576	0.000	-0.002	0.004

## C/N=C(/Cc1ccc(C)cc1)S(C)(=O)=O

atom	x (Å)	y (Å)	z (Å)	Fx (eV/Å)	Fy (eV/Å)	Fz (eV/Å)
C1	-0.248	3.529	-1.792	0.020	0.013	0.023
N2	0.515	2.870	-0.743	0.003	-0.060	0.062
C3	0.011	2.157	0.169	-0.100	0.016	-0.054
C4	0.876	1.457	1.186	-3.273	-1.387	0.315
C5	0.911	-0.027	0.908	-0.047	-0.086	-0.010
C6	0.278	-0.940	1.748	0.016	0.015	-0.028
C7	0.270	-2.296	1.440	0.017	-0.006	-0.021
C8	0.891	-2.777	0.287	-0.012	0.029	0.018
C9	0.903	-4.246	-0.028	0.009	0.011	0.012
C10	1.523	-1.858	-0.551	0.006	-0.012	0.015
C11	1.534	-0.503	-0.247	-0.016	0.017	0.034
S12	-1.780	1.836	0.377	0.006	0.006	-0.029
C13	-2.089	0.493	-0.730	-0.014	0.024	-0.025
O14	-1.970	1.361	1.717	-0.003	-0.003	0.019
O15	-2.507	2.982	-0.087	0.003	-0.004	0.000
H16	-1.141	2.994	-2.106	-0.007	-0.003	-0.002
H17	0.418	3.669	-2.638	-0.009	0.000	-0.010
H18	-0.561	4.508	-1.433	0.002	0.004	-0.004
H19	1.789	1.857	1.105	3.459	1.493	-0.310
H20	0.488	1.638	2.187	-0.051	-0.022	-0.007
H21	-0.234	-0.581	2.631	-0.007	-0.005	0.005
H22	-0.232	-2.990	2.101	-0.007	-0.009	0.009
H23	1.783	-4.725	0.403	-0.001	-0.004	-0.003
H24	0.024	-4.741	0.380	-0.003	-0.009	-0.002
H25	0.927	-4.416	-1.103	0.000	-0.007	-0.011
H26	2.011	-2.208	-1.452	0.000	0.001	-0.005
H27	2.020	0.199	-0.914	0.003	0.006	-0.014
H28	-1.489	-0.362	-0.425	0.010	-0.006	0.006
H29	-3.152	0.277	-0.637	-0.002	-0.002	0.002
H30	-1.851	0.807	-1.743	-0.002	-0.013	0.017